## Computed reaction thermochemistry (gas phase, 298.15 K, ±3 kJ/mol)

| reaction | type | heat of reaction (kJ/mol) |
| --- | --- | --- |
| N=C(N)Cc1ccc(C(F)(F)F)cc1 + O[N+](=O)[O-] = N=C(N)Cc1ccc(C(F)(F)F)c([N+](=O)[O-])c1 + O | nitration of the aromatic ring with nitric acid | -90.5 |
| N=C(N)Cc1ccc(C(F)(F)F)cc1 + C = Cc1ccc(CC(=N)N)cc1 + FC(F)F | exchange of groups with methane | 21.1 |
| N=C(N)Cc1ccc(C(F)(F)F)cc1 + O[N+](=O)[O-] = N=C(N)Cc1ccc(C(F)(F)F)cc1[N+](=O)[O-] + O | nitration of the aromatic ring with nitric acid | -115.6 |
| N=C(N)Cc1ccc(C(F)(F)F)cc1 + ClCl = N=C(N)C(Cl)c1ccc(C(F)(F)F)cc1 + Cl | chlorination of a saturated carbon | -114.0 |
| N=C(N)Cc1ccc(C(F)(F)F)cc1 + [H][H] = NC(N)Cc1ccc(C(F)(F)F)cc1 | hydrogenation of the C=N bond | -55.7 |
| N=C(N)Cc1ccc(C(F)(F)F)cc1 + C = CCc1ccc(C(F)(F)F)cc1 + N=CN | exchange of groups with methane | 28.4 |
| N=C(N)Cc1ccc(C(F)(F)F)cc1 + ClCl = N=C(N)Cc1ccc(C(F)(F)F)cc1Cl + Cl | chlorination of the aromatic ring | -119.7 |
| N=C(N)Cc1ccc(C(F)(F)F)cc1 + ClCl = N=C(N)Cc1ccc(C(F)(F)F)c(Cl)c1 + Cl | chlorination of the aromatic ring | -108.5 |
| N=C(N)Cc1ccc([N+](=O)[O-])cc1 + O[N+](=O)[O-] = N=C(N)Cc1ccc([N+](=O)[O-])cc1[N+](=O)[O-] + O | nitration of the aromatic ring with nitric acid | -112.2 |
| N=C(N)Cc1ccc([N+](=O)[O-])cc1 + O[N+](=O)[O-] = N=C(N)Cc1ccc([N+](=O)[O-])c([N+](=O)[O-])c1 + O | nitration of the aromatic ring with nitric acid | -77.8 |
| N=C(N)Cc1ccc([N+](=O)[O-])cc1 + ClCl = N=C(N)Cc1ccc([N+](=O)[O-])c(Cl)c1 + Cl | chlorination of the aromatic ring | -92.3 |
| N=C(N)Cc1ccc([N+](=O)[O-])cc1 + [H][H] = NC(N)Cc1ccc([N+](=O)[O-])cc1 | hydrogenation of the C=N bond | -56.9 |
| N=C(N)Cc1ccc([N+](=O)[O-])cc1 + C = CC(=N)N + Cc1ccc([N+](=O)[O-])cc1 | exchange of groups with methane | 6.3 |
| N=C(N)Cc1ccc([N+](=O)[O-])cc1 + 3 [H][H] = N=C(N)Cc1ccc(N)cc1 + 2 O | reduction of the nitro group with hydrogen | -459.8 |
| N=C(N)Cc1ccc([N+](=O)[O-])cc1 + C = CCc1ccc([N+](=O)[O-])cc1 + N=CN | exchange of groups with methane | 26.6 |
| N=C(N)Cc1ccc([N+](=O)[O-])cc1 + ClCl = N=C(N)Cc1ccc([N+](=O)[O-])cc1Cl + Cl | chlorination of the aromatic ring | -118.3 |